Geometry, calculated (gas phase, Å, at the energy minimum):

O[C@@H](c1ccc2ccccc2c1)N1CC[C@H]2CCS[C@@H]2CC1, C19H23NOS:

Rotational constants (GHz): 0.518, 0.132, 0.115

45
O[C@@H](c1ccc2ccccc2c1)N1CC[C@H]2CCS[C@@H]2CC1 C19H23NOS
C 1.412 -0.155 0.246
C -4.341 1.616 3.948
H -3.472 1.155 5.872
C 3.057 0.614 -3.804
H 2.448 -0.487 0.369
H 2.284 0.492 -4.567
H -1.727 -0.316 4.946
C -0.205 -1.966 0.352
H 4.262 2.238 -3.035
C 1.489 1.109 -1.968
H -0.704 -2.688 -0.305
H 1.005 -0.050 1.250
C 3.351 2.091 -3.614
C -2.351 -0.058 2.897
H 2.660 -1.946 -3.124
H 3.942 0.062 -4.125
S 1.920 2.737 -2.702
H 2.209 1.809 -0.070
C 2.530 0.096 -2.470
H 3.441 2.633 -4.553
C -3.175 0.357 0.637
H 1.061 -1.228 -3.264
H -4.983 1.897 1.931
C -3.413 0.987 4.806
H 0.998 -2.918 -1.575
C -1.350 -0.896 2.339
C 1.533 -2.002 -1.321
H -3.882 0.844 -0.022
H 2.430 -2.302 -0.763
C 1.936 -1.304 -2.613
H 3.366 0.077 -1.760
H -0.633 -1.366 3.000
C 1.383 1.204 -0.449
C -3.279 0.578 2.035
O 0.564 -2.682 1.320
H 0.460 1.728 -0.194
H 0.517 0.828 -2.373
H -2.108 -0.603 -0.940
C -2.196 -0.451 0.128
H -0.017 -3.295 1.777
C -4.275 1.415 2.593
N 0.662 -1.186 -0.479
C -1.266 -1.092 0.986
H -5.104 2.259 4.364
C -2.441 0.168 4.292

O[C@@H](c1ccc2ccccc2c1)N1CC[C@H]2CCS[C@H]2CC1, C19H23NOS:

Rotational constants (GHz): 0.557, 0.125, 0.113

45
O[C@@H](c1ccc2ccccc2c1)N1CC[C@H]2CCS[C@H]2CC1 C19H23NOS
S 3.483 -3.344 -0.740
H 0.448 0.839 0.624
C -2.652 1.238 0.290
C 0.658 0.066 1.364
C 4.699 -1.998 -0.760
C -2.477 2.109 -1.992
H -0.778 -0.821 -1.625
C -4.044 4.320 -1.272
O -2.089 -0.565 2.203
H 2.397 -0.766 2.324
H -1.316 0.874 -3.331
H -1.959 -1.861 0.610
C 2.737 -0.905 0.211
H 2.371 -2.922 2.026
C -1.876 0.162 -0.048
H -3.784 4.956 -3.322
H 5.686 -2.421 -0.588
H 1.434 -4.023 1.056
H -4.648 5.177 -1.006
H 4.692 -1.500 -1.729
C -1.393 0.033 -1.375
H -3.027 1.336 1.299
C 1.606 -2.964 1.250
C 2.154 -0.192 1.426
C 4.251 -1.061 0.344
C -2.967 2.236 -0.668
C -1.687 0.978 -2.320
N -0.091 -1.129 0.979
H 0.351 -2.106 2.812
H -4.133 3.454 0.678
C -2.789 3.111 -2.942
H 0.321 0.445 2.338
H 4.755 -0.094 0.286
H 4.485 -1.506 1.314
C 0.285 -2.319 1.735
C -1.517 -0.917 0.945
H 1.344 -2.261 -0.751
H -2.411 3.010 -3.951
C 2.145 -2.316 -0.020
H -0.523 -3.041 1.604
H -2.011 -1.326 2.783
H 2.531 -0.310 -0.684
C -3.553 4.194 -2.590
H 2.654 0.772 1.545
C -3.758 3.362 -0.333

O[C@@H](c1ccc2ccccc2c1)c1ccncn1, C15H12N2O:

Rotational constants (GHz): 1.036, 0.220, 0.210

30
O[C@@H](c1ccc2ccccc2c1)c1ccncn1 C15H12N2O
O -3.204 0.276 0.398
H 2.592 2.796 -2.261
H -1.189 2.040 0.545
C -1.646 -0.685 1.955
C 1.678 -0.936 -2.779
N -1.067 -0.937 4.617
N -2.495 -0.202 2.859
H -0.450 -1.738 -1.321
C 3.069 0.975 -3.270
H -2.256 -1.523 0.108
H 1.417 -1.976 -2.922
H -3.535 0.384 1.302
H 0.232 -1.694 1.604
C 2.340 1.753 -2.407
C -0.188 -0.697 -1.166
C -0.225 -1.421 3.694
C 1.246 1.209 -1.693
C -2.052 -0.519 0.499
C -2.159 -0.350 4.144
H 3.314 -0.987 -4.141
C -0.587 1.439 -0.123
C 2.734 -0.383 -3.458
H 0.670 -1.900 4.066
C -0.467 -1.317 2.337
H 3.902 1.401 -3.811
H -2.851 0.052 4.871
C 0.911 -0.156 -1.881
C 0.466 1.989 -0.799
H 0.718 3.033 -0.664
C -0.920 0.074 -0.302

O[C@@H](c1ccc2ccccc2c1)c1cnncn1, C14H11N3O:

Rotational constants (GHz): 1.018, 0.223, 0.212

29
O[C@@H](c1ccc2ccccc2c1)c1cnncn1 C14H11N3O
C 0.075 -0.122 -1.970
C -1.353 0.856 -4.176
C 0.866 -1.332 1.563
H 1.797 -0.045 -3.268
N 0.595 -0.450 3.807
C -2.015 0.610 -3.001
N 1.570 2.035 3.129
C 0.978 -0.204 2.570
C 0.113 -0.863 0.341
C 0.768 -0.618 -0.837
H 0.402 0.413 5.682
H 0.547 0.816 -5.206
C -1.281 -0.632 0.435
H -1.892 1.234 -5.033
O 0.242 -2.446 2.144
C -1.976 -0.156 -0.643
H 0.162 -2.259 3.089
H 1.832 -0.811 -0.919
H -3.042 0.017 -0.574
H -1.789 -0.854 1.364
H 1.886 -1.592 1.256
N 1.174 1.787 4.385
C 0.733 0.139 -3.196
C -1.319 0.116 -1.871
H 1.785 1.307 1.230
C 0.713 0.580 4.660
C 1.471 1.066 2.236
C 0.036 0.618 -4.275
H -3.079 0.791 -2.921

O[C@@H](c1ccc2ccncc2c1)[C@@H]1CC[C@@H]2CCC[C@@H]2CS1, C19H23NOS:

Rotational constants (GHz): 0.511, 0.135, 0.114

45
O[C@@H](c1ccc2ccncc2c1)[C@@H]1CC[C@@H]2CCC[C@@H]2CS1 C19H23NOS
H 2.682 -1.275 3.230
C -1.644 0.969 -1.433
H 2.640 -2.058 1.137
C 1.293 -3.679 3.262
C -2.166 2.240 -4.886
O -0.314 3.004 1.124
C -3.016 1.265 -5.337
H 1.602 -4.177 1.137
C -0.779 1.894 -0.907
C 1.613 -2.007 1.505
H -0.856 1.015 1.017
H 0.012 0.093 2.722
H -0.224 -1.115 0.789
H 0.992 0.008 -1.250
H 0.638 -2.079 -0.373
H -3.402 1.293 -6.347
H -1.983 0.132 -0.833
H -3.327 -0.694 -2.752
C -0.797 3.130 -2.996
H -0.161 -2.178 3.772
H 0.035 -3.487 1.535
H -0.478 3.972 -3.595
C 1.103 -3.441 1.767
H 2.477 -0.277 -0.368
H 1.098 0.392 4.060
C -2.103 1.087 -2.767
C 1.638 -1.334 2.913
H 0.688 -4.500 3.646
C -0.362 2.990 -1.705
C -0.234 1.745 0.488
C 1.224 1.242 0.456
H 0.297 2.968 1.873
H 0.293 3.729 -1.265
H -1.870 3.052 -5.535
S 1.978 1.331 2.107
C 0.922 -2.321 3.843
H 2.339 -3.901 3.482
C 1.407 -0.101 -0.246
C 0.781 -1.333 0.413
C 1.061 0.065 3.021
C -2.989 0.146 -3.350
H 1.206 -2.189 4.887
N -3.436 0.214 -4.582
H 1.797 1.994 -0.096
C -1.677 2.174 -3.562

O[C@@H](c1ccc2ccncc2c1)[C@@H]1CC[C@@H]2CCC[C@H]2CS1, C19H23NOS:

Rotational constants (GHz): 0.522, 0.125, 0.114

45
O[C@@H](c1ccc2ccncc2c1)[C@@H]1CC[C@@H]2CCC[C@H]2CS1 C19H23NOS
H -2.096 -3.545 -3.653
H 0.786 2.583 -2.374
C -0.050 0.869 -2.123
H -2.029 -0.243 1.968
C 2.049 -2.284 -2.134
H 0.345 4.083 3.899
H -0.646 -0.024 4.183
H 1.275 2.993 0.907
H 1.024 1.494 4.970
H -1.019 1.040 -2.610
C 0.471 -5.494 -3.178
H 2.376 -0.226 -1.689
O 0.948 1.689 -2.700
C -1.087 -3.842 -3.385
C 1.435 -4.632 -2.727
C -0.205 1.176 -0.624
H 0.254 4.414 1.102
C 1.668 -0.974 -2.017
H 3.058 -2.588 -1.887
H 0.791 1.099 -0.181
N -0.793 -5.115 -3.510
C 0.507 3.064 3.549
S -0.672 2.929 -0.466
H -1.557 -1.191 -3.066
C 1.126 -3.260 -2.587
C -0.182 -2.851 -2.927
H -0.669 -0.755 0.128
C -0.505 1.214 2.380
C -1.600 0.637 1.483
H 1.564 2.981 3.286
C -1.163 0.219 0.079
H -2.404 1.373 1.413
C 0.131 1.998 4.603
C -0.791 1.010 3.870
C 0.349 -0.565 -2.341
H 0.683 -6.548 -3.292
C -0.345 2.740 2.314
H -1.839 1.260 4.055
H -0.363 2.439 5.467
C -0.550 -1.491 -2.800
C 0.243 3.325 1.045
H 2.423 -4.995 -2.481
H -2.052 0.082 -0.542
H -1.347 3.163 2.449
H 0.461 0.748 2.146